Computed positions (Å) and forces (meV/Å, ±9), one bond to hydrogen stretched or pressed. Atoms in the order of the SMILES, hydrogens last

| molecule | bond | relaxed length (Å) | length (Å) | force on H, away from its neighbour (meV/Å) | energy above the relaxed shape (meV) |
| --- | --- | --- | --- | --- | --- |
| CP(C)C(=O)CCC(=O)Oc1ccccc1 | C3–H21 | 1.087 | 1.196 | -2703 | 164 |
| CC(C)c1ccc(-c2ccc(F)cc2)[nH]1 | C2–H19 | 1.092 | 1.201 | -2570 | 156 |
| NC(=O)[C@@H](O)/C=C/C(=O)C1CCC1 | C10–H20 | 1.090 | 1.309 | -3871 | 520 |
| CO/C(CCO)=N/CS | C5–H15 | 1.094 | 1.204 | -2514 | 153 |
| C=C[C@@H](F)O/C=C\c1ccccc1 | C9–H20 | 1.082 | 0.996 | 3852 | 153 |
| CO[C@@](O)(C[N+](=O)[O-])c1ccc(C(F)(F)F)cc1 | C5–H24 | 1.086 | 1.413 | -4647 | 1019 |

CP(C)C(=O)CCC(=O)Oc1ccccc1

| atom | x (Å) | y (Å) | z (Å) | Fx (meV/Å) | Fy (meV/Å) | Fz (meV/Å) |
| --- | --- | --- | --- | --- | --- | --- |
| C1 | 2.859 | 2.222 | -0.509 | 30 | -34 | -7 |
| P2 | 3.052 | 2.073 | 1.317 | 23 | -19 | 70 |
| C3 | 3.903 | 0.459 | 1.445 | 43 | -647 | 2339 |
| C4 | 1.346 | 1.497 | 1.756 | -2 | -4 | 12 |
| O5 | 1.166 | 0.485 | 2.402 | -17 | -5 | 3 |
| C6 | 0.181 | 2.393 | 1.372 | -10 | 12 | -16 |
| C7 | -1.119 | 1.615 | 1.331 | 10 | 8 | 0 |
| C8 | -1.067 | 0.552 | 0.269 | 12 | -13 | -17 |
| O9 | -0.195 | 0.427 | -0.548 | -10 | 0 | 7 |
| O10 | -2.156 | -0.251 | 0.345 | -2 | -14 | -21 |
| C11 | -2.217 | -1.318 | -0.554 | 2 | 25 | 12 |
| C12 | -1.351 | -2.390 | -0.415 | 8 | -9 | 10 |
| C13 | -1.482 | -3.470 | -1.278 | -24 | 15 | -13 |
| C14 | -2.467 | -3.469 | -2.261 | 17 | -9 | 6 |
| C15 | -3.325 | -2.383 | -2.383 | -28 | 5 | -22 |
| C16 | -3.202 | -1.296 | -1.525 | -21 | 37 | 12 |
| H17 | 2.374 | 3.162 | -0.762 | -12 | 12 | 3 |
| H18 | 3.859 | 2.242 | -0.942 | -9 | -3 | 3 |
| H19 | 2.293 | 1.395 | -0.935 | -4 | -2 | -5 |
| H20 | 3.397 | -0.308 | 0.861 | -7 | -36 | 93 |
| H21 | 3.928 | 0.120 | 2.592 | -59 | 756 | -2594 |
| H22 | 4.927 | 0.575 | 1.093 | 23 | -26 | 88 |
| H23 | 0.127 | 3.187 | 2.120 | 1 | 0 | 4 |
| H24 | 0.380 | 2.868 | 0.412 | 1 | -1 | 12 |
| H25 | -1.966 | 2.267 | 1.116 | -7 | 5 | -3 |
| H26 | -1.318 | 1.128 | 2.283 | -4 | -5 | 13 |
| H27 | -0.591 | -2.370 | 0.353 | -2 | 1 | 2 |
| H28 | -0.814 | -4.314 | -1.182 | 15 | -10 | 1 |
| H29 | -2.565 | -4.313 | -2.928 | -1 | -8 | -7 |
| H30 | -4.093 | -2.378 | -3.144 | 16 | -5 | 16 |
| H31 | -3.860 | -0.441 | -1.597 | 17 | -25 | 1 |

CC(C)c1ccc(-c2ccc(F)cc2)[nH]1

| atom | x (Å) | y (Å) | z (Å) | Fx (meV/Å) | Fy (meV/Å) | Fz (meV/Å) |
| --- | --- | --- | --- | --- | --- | --- |
| C1 | 2.205 | -2.736 | -0.805 | 114 | 20 | 83 |
| C2 | 2.667 | -1.279 | -0.752 | 2066 | 39 | 916 |
| C3 | 2.775 | -0.697 | -2.161 | 122 | -2 | 65 |
| C4 | 1.780 | -0.451 | 0.122 | 125 | 7 | 74 |
| C5 | 2.026 | 0.187 | 1.315 | 2 | 6 | 3 |
| C6 | 0.818 | 0.807 | 1.735 | 6 | 8 | 15 |
| C7 | -0.141 | 0.535 | 0.785 | -35 | 21 | 32 |
| C8 | -1.545 | 0.926 | 0.700 | 20 | -10 | -7 |
| C9 | -2.191 | 1.055 | -0.533 | -8 | 0 | -16 |
| C10 | -3.531 | 1.419 | -0.609 | 3 | 8 | -22 |
| C11 | -4.215 | 1.669 | 0.564 | -3 | -7 | 27 |
| F12 | -5.510 | 2.025 | 0.499 | 10 | 0 | 1 |
| C13 | -3.611 | 1.562 | 1.804 | 2 | 9 | -32 |
| C14 | -2.277 | 1.184 | 1.864 | 2 | -5 | 14 |
| N15 | 0.464 | -0.221 | -0.191 | -7 | -47 | -88 |
| H16 | 2.147 | -3.164 | 0.195 | -3 | 4 | -15 |
| H17 | 1.218 | -2.815 | -1.262 | -27 | 23 | -18 |
| H18 | 2.893 | -3.335 | -1.400 | 3 | -12 | -11 |
| H19 | 3.756 | -1.248 | -0.246 | -2339 | -53 | -1063 |
| H20 | 3.133 | 0.331 | -2.136 | -9 | -6 | 0 |
| H21 | 1.805 | -0.703 | -2.660 | -32 | -10 | 6 |
| H22 | 3.460 | -1.289 | -2.769 | -6 | 7 | 3 |
| H23 | 2.976 | 0.212 | 1.820 | -2 | -3 | -7 |
| H24 | 0.674 | 1.416 | 2.611 | 1 | -7 | -7 |
| H25 | -1.640 | 0.900 | -1.451 | -5 | -1 | 8 |
| H26 | -4.035 | 1.526 | -1.559 | 3 | -4 | 10 |
| H27 | -4.183 | 1.759 | 2.698 | -5 | 2 | 13 |
| H28 | -1.797 | 1.069 | 2.826 | -4 | 2 | -1 |
| H29 | -0.023 | -0.639 | -0.963 | 8 | 12 | 21 |

NC(=O)[C@@H](O)/C=C/C(=O)C1CCC1

| atom | x (Å) | y (Å) | z (Å) | Fx (meV/Å) | Fy (meV/Å) | Fz (meV/Å) |
| --- | --- | --- | --- | --- | --- | --- |
| N1 | -3.258 | -0.544 | 0.666 | 7 | 0 | -13 |
| C2 | -2.682 | -0.877 | 1.837 | -22 | -19 | 27 |
| O3 | -3.028 | -1.821 | 2.524 | 4 | 13 | -16 |
| C4 | -1.554 | 0.044 | 2.328 | 2 | 45 | -17 |
| O5 | -0.994 | -0.520 | 3.479 | 4 | 5 | 1 |
| C6 | -0.502 | 0.233 | 1.280 | -33 | -8 | 14 |
| C7 | -0.338 | 1.367 | 0.590 | -12 | -23 | -4 |
| C8 | 0.666 | 1.556 | -0.483 | 29 | -4 | 248 |
| O9 | 0.676 | 2.599 | -1.112 | 41 | -86 | -18 |
| C10 | 1.616 | 0.433 | -0.794 | 1428 | -1224 | 2719 |
| C11 | 2.678 | 0.667 | -1.884 | 66 | -103 | 159 |
| C12 | 2.405 | -0.761 | -2.404 | 17 | -13 | -12 |
| C13 | 1.054 | -0.733 | -1.659 | 100 | -68 | 173 |
| H14 | -3.987 | -1.132 | 0.305 | -1 | 1 | 2 |
| H15 | -2.854 | 0.160 | 0.077 | 3 | -1 | 6 |
| H16 | -2.013 | 1.014 | 2.556 | 2 | -21 | -3 |
| H17 | -1.572 | -1.267 | 3.701 | -1 | -10 | 5 |
| H18 | 0.130 | -0.628 | 1.101 | 11 | 1 | -1 |
| H19 | -0.961 | 2.233 | 0.787 | -2 | 9 | -1 |
| H20 | 2.146 | -0.033 | 0.308 | -1560 | 1411 | -3250 |
| H21 | 3.685 | 0.909 | -1.556 | 0 | 5 | -18 |
| H22 | 2.331 | 1.429 | -2.579 | -33 | 25 | 9 |
| H23 | 2.381 | -0.911 | -3.481 | -6 | 6 | 13 |
| H24 | 3.084 | -1.486 | -1.958 | -16 | 16 | -1 |
| H25 | 0.730 | -1.634 | -1.142 | -7 | 1 | -25 |
| H26 | 0.250 | -0.378 | -2.303 | -20 | 42 | 4 |

CO/C(CCO)=N/CS

| atom | x (Å) | y (Å) | z (Å) | Fx (meV/Å) | Fy (meV/Å) | Fz (meV/Å) |
| --- | --- | --- | --- | --- | --- | --- |
| C1 | 0.102 | -2.682 | -0.388 | -6 | -29 | -8 |
| O2 | 0.884 | -1.508 | -0.179 | 18 | 17 | 1 |
| C3 | 0.284 | -0.342 | -0.463 | -4 | -23 | 28 |
| C4 | 1.191 | 0.803 | -0.121 | 61 | 109 | 51 |
| C5 | 1.496 | 0.833 | 1.377 | 1005 | 1885 | 510 |
| O6 | 0.331 | 0.761 | 2.172 | 203 | 6 | -69 |
| N7 | -0.899 | -0.327 | -0.929 | -9 | 9 | -16 |
| C8 | -1.521 | 0.930 | -1.255 | 16 | 16 | 17 |
| S9 | -2.199 | 1.826 | 0.186 | 15 | 1 | -9 |
| H10 | 0.743 | -3.508 | -0.102 | -6 | 8 | -4 |
| H11 | -0.793 | -2.654 | 0.229 | -1 | 2 | -2 |
| H12 | -0.193 | -2.763 | -1.432 | 1 | 3 | 13 |
| H13 | 0.739 | 1.745 | -0.423 | 1 | -11 | 2 |
| H14 | 2.128 | 0.688 | -0.668 | -5 | 3 | 7 |
| H15 | 2.125 | 1.830 | 1.620 | -1278 | -2100 | -529 |
| H16 | 2.103 | -0.028 | 1.645 | 43 | 95 | 35 |
| H17 | -0.354 | 1.307 | 1.771 | -20 | 29 | -20 |
| H18 | -0.851 | 1.649 | -1.732 | -5 | -3 | 2 |
| H19 | -2.343 | 0.739 | -1.936 | -17 | -14 | -13 |
| H20 | -2.913 | 0.793 | 0.649 | -12 | -6 | 3 |

C=C[C@@H](F)O/C=C\c1ccccc1

| atom | x (Å) | y (Å) | z (Å) | Fx (meV/Å) | Fy (meV/Å) | Fz (meV/Å) |
| --- | --- | --- | --- | --- | --- | --- |
| C1 | 0.260 | 3.122 | 3.210 | -7 | 34 | 13 |
| C2 | -0.226 | 1.927 | 2.894 | 26 | 4 | -3 |
| C3 | 0.654 | 0.753 | 2.661 | 28 | -23 | 13 |
| F4 | 0.405 | -0.212 | 3.623 | 1 | 17 | -17 |
| O5 | 0.364 | 0.219 | 1.414 | -3 | 2 | -3 |
| C6 | 1.235 | -0.749 | 0.990 | 8 | 13 | 36 |
| C7 | 1.155 | -1.338 | -0.206 | 7 | -28 | -46 |
| C8 | 0.197 | -1.130 | -1.291 | -99 | 54 | -47 |
| C9 | 0.338 | -1.912 | -2.446 | -2724 | 2483 | 218 |
| C10 | -0.530 | -1.775 | -3.519 | -45 | 39 | 7 |
| C11 | -1.564 | -0.848 | -3.462 | -15 | 12 | -23 |
| C12 | -1.717 | -0.063 | -2.324 | 13 | -14 | 4 |
| C13 | -0.850 | -0.198 | -1.247 | 7 | -4 | -1 |
| H14 | 1.325 | 3.286 | 3.307 | -11 | -7 | 0 |
| H15 | -0.390 | 3.968 | 3.380 | 15 | -26 | -9 |
| H16 | -1.287 | 1.744 | 2.792 | -27 | -3 | 1 |
| H17 | 1.715 | 1.002 | 2.743 | -22 | -2 | -2 |
| H18 | 2.001 | -1.025 | 1.703 | 0 | -1 | -5 |
| H19 | 1.917 | -2.084 | -0.387 | 1 | 3 | 12 |
| H20 | 1.078 | -2.577 | -2.490 | 2859 | -2575 | -176 |
| H21 | -0.399 | -2.391 | -4.398 | 1 | 6 | 10 |
| H22 | -2.243 | -0.737 | -4.295 | -8 | 3 | -3 |
| H23 | -2.518 | 0.661 | -2.273 | 1 | -1 | 3 |
| H24 | -0.982 | 0.417 | -0.373 | -6 | 13 | 17 |

CO[C@@](O)(C[N+](=O)[O-])c1ccc(C(F)(F)F)cc1

| atom | x (Å) | y (Å) | z (Å) | Fx (meV/Å) | Fy (meV/Å) | Fz (meV/Å) |
| --- | --- | --- | --- | --- | --- | --- |
| C1 | 0.292 | -1.298 | -2.568 | 16 | 14 | 23 |
| O2 | -0.882 | -0.665 | -2.069 | -90 | 43 | 31 |
| C3 | -0.639 | 0.494 | -1.311 | 130 | 289 | 113 |
| O4 | 0.108 | 1.440 | -2.006 | 20 | -46 | -30 |
| C5 | -2.042 | 1.007 | -0.969 | 202 | 3502 | 1620 |
| N6 | -2.854 | 1.199 | -2.209 | 101 | 286 | 116 |
| O7 | -3.946 | 0.675 | -2.262 | 17 | -34 | 41 |
| O8 | -2.364 | 1.897 | -3.095 | -28 | -64 | -8 |
| C9 | 0.080 | 0.182 | -0.009 | -24 | -13 | -33 |
| C10 | 1.038 | 1.046 | 0.509 | 26 | 22 | 18 |
| C11 | 1.654 | 0.757 | 1.722 | -11 | -39 | 1 |
| C12 | 1.308 | -0.396 | 2.414 | -7 | 19 | -7 |
| C13 | 1.996 | -0.739 | 3.702 | 17 | -14 | -22 |
| F14 | 1.165 | -1.333 | 4.565 | -6 | -7 | 14 |
| F15 | 3.017 | -1.586 | 3.503 | -11 | 6 | 1 |
| F16 | 2.499 | 0.340 | 4.307 | 1 | 10 | 4 |
| C17 | 0.351 | -1.266 | 1.901 | -6 | 10 | -13 |
| C18 | -0.263 | -0.973 | 0.692 | -1 | -17 | 24 |
| H19 | 0.938 | -1.625 | -1.752 | -6 | 0 | -3 |
| H20 | 0.846 | -0.628 | -3.220 | 2 | 9 | -10 |
| H21 | -0.052 | -2.161 | -3.128 | -10 | -6 | -5 |
| H22 | -0.475 | 1.805 | -2.688 | 4 | 0 | 23 |
| H23 | -2.583 | 0.295 | -0.358 | -58 | 176 | 157 |
| H24 | -1.957 | 2.269 | -0.340 | -288 | -4158 | -2055 |
| H25 | 1.303 | 1.937 | -0.040 | -8 | -9 | -3 |
| H26 | 2.398 | 1.426 | 2.128 | 5 | 13 | -2 |
| H27 | 0.086 | -2.161 | 2.445 | -2 | 1 | 0 |
| H28 | -1.001 | -1.648 | 0.279 | 14 | 6 | 5 |